Bonds broken and formed, computed (isolated molecules, 298.15 K, bond dissociation enthalpies in kcal/mol, ±0.7 kcal/mol)

NC(=O)C1CCC(c2ccc([N+](=O)[O-])cc2)C1 + O -> O=C(O)C1CCC(c2ccc([N+](=O)[O-])cc2)C1 + N
Broken: C-N in NC(=O)C1CCC(c2ccc([N+](=O)[O-])cc2)C1 99.5, O-H in O 118.6
Formed: C-O in O=C(O)C1CCC(c2ccc([N+](=O)[O-])cc2)C1 109.7, N-H in N 107.2
ΔH = 218.1 - 216.9 = 1.2 kcal/mol